## Heats of reaction (computed, isolated molecules, 298.15 K, machine-learned potential, ±0.6 kcal/mol)

| reaction | heat of reaction (kcal/mol) |
| --- | --- |
| CN(C)N1CCOCC1 + chlorine (ClCl) ⇌ CN(C)N1CCOCC1Cl + hydrogen chloride (Cl) | -29.4 |
| CN1CCOC(C(N)=O)C1 + chlorine (ClCl) ⇌ CN1CC(C(N)=O)OCC1Cl + hydrogen chloride (Cl) | -34.4 |
| CN1CCOC(C2CC2)C1 + hydrogen ([H][H]) ⇌ CC(C)C1CN(C)CCO1 | -37.3 |
| CN1CCOC(CO)C1 ⇌ CN1CCOC(C=O)C1 + hydrogen ([H][H]) | 20.4 |
| CN1CCOC(Cc2ccccc2)C1 + chlorine (ClCl) ⇌ CN1CC(Cc2ccccc2)OCC1Cl + hydrogen chloride (Cl) | -34.8 |
| CN1CCOC(Cl)C1 + chlorine (ClCl) ⇌ CN1CCOC(Cl)(Cl)C1 + hydrogen chloride (Cl) | -27.8 |
| CN1CCOC(N)C1 + chlorine (ClCl) ⇌ CN1CCOC(N)C1Cl + hydrogen chloride (Cl) | -35.0 |
| CN1CCOC(O)C1 ⇌ CN1CCOC(=O)C1 + hydrogen ([H][H]) | 9.2 |
| CN1CCOC(S(C)(=O)=O)C1 + chlorine (ClCl) ⇌ CN1CC(Cl)OC(S(C)(=O)=O)C1 + hydrogen chloride (Cl) | -31.7 |
| CN1CCOCC1 + chlorine (ClCl) ⇌ CN1CCOCC1Cl + hydrogen chloride (Cl) | -34.5 |
| COC(=O)C1CN(C(=O)OC)CCO1 + methane (C) ⇌ COC(=O)N1CCOC(C)C1 + methyl formate (COC=O) | 3.2 |
| COC(=O)C1CN(C(N)=O)CCO1 + water (O) ⇌ methanol (CO) + NC(=O)N1CCOC(C(=O)O)C1 | 3.8 |